**Computed electron affinities of radicals (isolated molecules, 298.15 K, machine-learned potential, ±0.5 kcal/mol)**

radical,anion,electron affinity (kcal/mol)
Cc1cccnc1[S],Cc1cccnc1[S-],60.5
Cc1ncccc1C[O],Cc1ncccc1C[O-],54.1